Electron affinities of radicals (calculated, isolated molecules, 298.15 K, from a machine-learned potential, ±2 kJ/mol)

| radical | anion | electron affinity (kJ/mol) |
| --- | --- | --- |
| [CH2]S(=O)(=O)OCC#CC | [CH2-]S(=O)(=O)OCC#CC | 244.5 |